# Computed reaction energies (gas phase, 298.15 K, ±3 kJ/mol)

| reaction | type | reaction enthalpy (kJ/mol) |
| --- | --- | --- |
| C=C(C=CC1CC1)C1CC1 + Cl (hydrogen chloride) -> C=C(CC(Cl)C1CC1)C1CC1 | addition of hydrogen chloride to the C=C bond | -51 |
| C=C(C=CC1CC1)C1CC1 + C=C (ethylene) -> C1=C(C2CC2)CCCC1C1CC1 | Diels-Alder reaction with ethylene | -170 |
| C=C(C=CC1CC1)C1CC1 + C (methane) -> C=CC(=C)C1CC1 + CC1CC1 (methylcyclopropane) | exchange of groups with methane | 22 |
| C=C(C=CC1CC1)C1CC1 + ClCl (chlorine) -> C=C(C=CC1(Cl)CC1)C1CC1 + Cl (hydrogen chloride) | chlorination of a saturated carbon | -120 |
| C=C(C=CC1CC1)c1ccc(F)cc1 + O (water) -> CC(O)(C=CC1CC1)c1ccc(F)cc1 | addition of water to the C=C bond | -24 |
| C=C(C=CC1CC1)c1ccc(F)cc1 + BrBr (bromine) -> C=C(c1ccc(F)cc1)C(Br)C(Br)C1CC1 | addition of bromine to the C=C bond | -100 |
| C=C(C=CC1CC1)c1ccc(F)cc1 + O[N+](=O)[O-] (nitric acid) -> C=C(C=CC1CC1)c1ccc(F)c([N+](=O)[O-])c1 + O (water) | nitration of the aromatic ring with nitric acid | -99 |
| C=C(C=CC1CC1)c1ccc(F)cc1 + Br (hydrogen bromide) -> CC(Br)(C=CC1CC1)c1ccc(F)cc1 | addition of hydrogen bromide to the C=C bond | -48 |
| C=C(C=CC1CC1)c1ccc([N+](=O)[O-])cc1 + C (methane) -> C=Cc1ccc([N+](=O)[O-])cc1 + CC=CC1CC1 | exchange of groups with methane | 39 |
| C=C(C=CC1CC1)c1ccc([N+](=O)[O-])cc1 + ClCl (chlorine) -> C=C(C=CC1CC1)c1ccc([N+](=O)[O-])c(Cl)c1 + Cl (hydrogen chloride) | chlorination of the aromatic ring | -93 |
| C=C(C=CC1CC1)c1ccc([N+](=O)[O-])cc1 + BrBr (bromine) -> C=C(c1ccc([N+](=O)[O-])cc1)C(Br)C(Br)C1CC1 | addition of bromine to the C=C bond | -99 |
| C=C(C=CC1CC1)c1ccc([N+](=O)[O-])cc1 + C=CC=C (1,3-butadiene) -> O=[N+]([O-])c1ccc(C2(C=CC3CC3)CC=CCC2)cc1 | Diels-Alder reaction with 1,3-butadiene | -136 |